**Enthalpies of homolysis of CCC(Br)C1CCC1, calculated (isolated molecules, 298.15 K, machine-learned potential, ±0.5 kcal/mol)**

| bond | radicals formed | enthalpy of homolysis (kcal/mol) |
| --- | --- | --- |
| C-C | [CH3] + [CH2]C(Br)C1CCC1 | 89.7 |
| C-C | [CH2]C + Br[CH]C1CCC1 | 88.5 |
| C-Br | CC[CH]C1CCC1 + [Br] | 72.4 |
| C-C | CC[CH]Br + [CH]1CCC1 | 91.5 |
| C-H | [CH2]CC(Br)C1CCC1 + [H] | 101.8 |
| C-H | C[CH]C(Br)C1CCC1 + [H] | 95.8 |
| C-H | CC[C](Br)C1CCC1 + [H] | 97.2 |
| C-H | CCC(Br)[C]1CCC1 + [H] | 95.2 |
| C-H | CCC(Br)C1[CH]CC1 + [H] | 100.4 |
| C-H | CCC(Br)C1C[CH]C1 + [H] | 100.2 |